# Acidities, computed (gas phase, 298.15 K, ±1.9 kJ/mol)

## CCCC(C)(C)N

| ion formed | atom | deprotonation enthalpy (kJ/mol) |
| --- | --- | --- |
| CCCC(C)(C)[NH-] | N | 1644 |

## CCCC(C)(C)S

| ion formed | atom | deprotonation enthalpy (kJ/mol) |
| --- | --- | --- |
| CCCC(C)(C)[S-] | S | 1471 |

## CN(C)C(C)(C)CC=O

| ion formed | atom | deprotonation enthalpy (kJ/mol) |
| --- | --- | --- |
| CN(C)C(C)(C)[CH-]C=O | C | 1502 |

## CN(C)C(C)(C)CCO

| ion formed | atom | deprotonation enthalpy (kJ/mol) |
| --- | --- | --- |
| CN(C)C(C)(C)CC[O-] | O | 1575 |